Electron affinities of radicals (computed, gas phase, 298.15 K, ±2 kJ/mol):

radical	anion	electron affinity (kJ/mol)
[CH2]C(=O)C1C=COC=C1	[CH2-]C(=O)C1C=COC=C1	196.0
CC(=O)[C]1C=COC=C1	CC(=O)[C-]1C=COC=C1	124.3
[CH2]S(=O)C1C=COC=C1	[CH2-]S(=O)C1C=COC=C1	184.9
CS(=O)[C]1C=COC=C1	CS(=O)[C-]1C=COC=C1	111.6
[NH]C(=O)C1C=COC=C1	[NH-]C(=O)C1C=COC=C1	299.3
NC(=O)[C]1C=COC=C1	NC(=O)[C-]1C=COC=C1	110.7